Conformers, calculated (isolated molecules, atoms numbered as in the SMILES, hydrogens last, ±0.1 kcal/mol):

**COC(=O)O[C@H]1CC[C@H](O)C1**

| conformer | shape | ΔE (kcal/mol) |
| --- | --- | --- |
| 1 | C1-O2-C3-O4 1°; O2-C3-O5-C6 -178°; C3-O5-C6-C7 81°; C8-C9-O10-H21 64° | 0.00 |
| 2 | C1-O2-C3-O4 -1°; O2-C3-O5-C6 178°; C3-O5-C6-C7 169°; C8-C9-O10-H21 64° | 0.04 |
| 3 | C1-O2-C3-O4 -1°; O2-C3-O5-C6 179°; C3-O5-C6-C7 170°; C8-C9-O10-H21 -173° | 0.19 |

**COC(=O)O[C@H]1CC[C@@H](O)C1**

| conformer | shape | ΔE (kcal/mol) |
| --- | --- | --- |
| 1 | C1-O2-C3-O4 0°; O2-C3-O5-C6 179°; C3-O5-C6-C7 -64°; C8-C9-O10-H21 80°; hydrogen bond O10-H···O4 1.90 Å | 0.00 |
| 2 | C1-O2-C3-O4 -1°; O2-C3-O5-C6 -179°; C3-O5-C6-C7 73°; C8-C9-O10-H21 160° | 1.07 |
| 3 | C1-O2-C3-O4 0°; O2-C3-O5-C6 -179°; C3-O5-C6-C7 168°; C8-C9-O10-H21 167° | 1.13 |
| 4 | C1-O2-C3-O4 0°; O2-C3-O5-C6 -180°; C3-O5-C6-C7 78°; C8-C9-O10-H21 -66° | 1.48 |
| 5 | C1-O2-C3-O4 0°; O2-C3-O5-C6 -179°; C3-O5-C6-C7 80°; C8-C9-O10-H21 -177° | 1.79 |